**Computed geometry and vibrations (gas phase, Å, at the energy minimum)**

C[Si](C)(C)[C@H]1C[C@@H]1/C=C/c1ccco1, C12H18OSi

Vibrational wavenumbers, cm⁻¹: 16, 26, 37, 68, 100, 123, 142, 148, 164, 170, 178, 196, 208, 252, 267, 286, 332, 358, 416, 495, 601, 607, 666, 675, 684, 700, 702, 739, 744, 763, 767, 803, 838, 860, 861, 865, 875, 875, 882, 900, 930, 959, 975, 983, 1031, 1065, 1078, 1109, 1118, 1157, 1192, 1217, 1237, 1265, 1271, 1288, 1289, 1296, 1312, 1324, 1404, 1440, 1458, 1460, 1461, 1470, 1472, 1478, 1497, 1532, 1619, 1706, 3025, 3026, 3028, 3108, 3108, 3109, 3110, 3111, 3113, 3118, 3131, 3132, 3153, 3169, 3220, 3256, 3267, 3293
Zero-point energy: 700 kJ/mol
Entropy at 298.15 K (vibrations below 60 cm^-1 counted as 60): 547.8 J/(mol K)
Rotational constants (GHz): 1.597, 0.201, 0.198

32
C[Si](C)(C)[C@H]1C[C@@H]1/C=C/c1ccco1
C -2.253 -2.029 -3.202
H -1.214 0.985 2.533
O -2.186 -3.767 -1.804
H -3.728 -3.020 -4.585
H 1.597 -0.273 2.935
H -0.656 -2.605 -0.178
C -1.705 -2.512 -2.050
H 2.120 1.132 3.855
Si 0.984 1.856 1.794
C -0.775 -1.998 -1.067
H 3.044 0.615 2.451
H 0.257 1.736 -0.626
H 0.937 -0.961 0.708
H 1.175 4.237 1.124
C -0.736 1.966 2.513
C 0.823 -0.331 -0.166
C 1.761 3.555 1.743
C 2.034 0.723 2.847
C -3.121 -3.049 -3.697
H 2.184 0.601 -1.643
H -3.508 -5.039 -2.757
H -0.714 2.350 3.534
C 2.033 0.457 -0.583
H -1.367 2.630 1.921
C -0.087 -0.855 -1.191
C 0.876 1.175 0.068
H -0.198 -0.255 -2.090
H 1.828 3.987 2.742
C -3.042 -4.074 -2.813
H 2.769 3.511 1.328
H 2.939 0.316 -0.012
H -2.070 -1.062 -3.635

C[Si](C)(C)[C@H]1C[C@@H]1/C=C\c1ccco1, C12H18OSi

Vibrational wavenumbers, cm⁻¹: 9, 25, 40, 66, 114, 130, 149, 161, 165, 174, 184, 198, 212, 244, 270, 315, 321, 365, 495, 590, 603, 605, 664, 675, 693, 700, 705, 727, 740, 764, 764, 774, 820, 857, 860, 862, 870, 877, 880, 900, 927, 940, 977, 983, 1032, 1062, 1069, 1105, 1119, 1147, 1185, 1221, 1240, 1257, 1284, 1287, 1291, 1295, 1315, 1368, 1427, 1442, 1458, 1460, 1460, 1470, 1472, 1477, 1496, 1539, 1604, 1701, 3024, 3026, 3027, 3106, 3107, 3108, 3110, 3110, 3113, 3122, 3133, 3137, 3180, 3214, 3224, 3256, 3268, 3292
Zero-point energy: 701 kJ/mol
Entropy at 298.15 K (vibrations below 60 cm^-1 counted as 60): 540.9 J/(mol K)
Rotational constants (GHz): 1.104, 0.320, 0.282

32
C[Si](C)(C)[C@H]1C[C@@H]1/C=C\c1ccco1
H 1.417 -1.534 0.429
H 1.861 -2.133 -1.168
Si -0.599 -1.960 -0.938
C 0.928 2.793 -0.140
C 1.292 2.540 1.235
C -1.034 -3.184 -2.281
H -2.183 1.328 -2.217
H 2.687 4.113 1.795
H -0.346 -3.101 -3.123
H -1.578 -1.434 1.292
H 0.995 0.687 3.807
C -1.787 -2.148 0.494
H -0.766 0.660 0.440
H -0.024 2.471 -1.953
H -1.706 -3.150 0.920
H -2.044 -3.013 -2.657
C -1.941 0.632 -1.426
H -0.984 -4.209 -1.911
C 0.079 2.116 -0.932
H -2.796 0.217 -0.911
C 1.149 -2.251 -0.349
H 2.702 2.783 4.194
C 1.310 1.480 3.155
H 1.273 -3.255 0.058
C -0.721 0.931 -0.602
C 2.139 3.225 2.058
C -0.717 -0.228 -1.600
H -0.149 -0.013 -2.500
O 0.779 1.464 1.903
C 2.149 2.533 3.307
H 1.437 3.650 -0.560
H -2.822 -2.010 0.179

CS[C@H]1CCC[C@H](O)O1, C6H12O2S

Vibrational wavenumbers, cm⁻¹: 62, 112, 131, 155, 202, 256, 274, 345, 368, 405, 480, 499, 540, 622, 734, 750, 838, 879, 908, 927, 962, 983, 997, 1052, 1084, 1093, 1115, 1163, 1187, 1221, 1279, 1296, 1318, 1356, 1364, 1376, 1381, 1392, 1409, 1448, 1473, 1479, 1488, 1492, 1504, 3024, 3041, 3046, 3048, 3058, 3080, 3094, 3100, 3104, 3139, 3155, 3817
Zero-point energy: 473 kJ/mol
Entropy at 298.15 K (vibrations below 60 cm^-1 counted as 60): 404.1 J/(mol K)
Rotational constants (GHz): 1.946, 1.173, 0.863

21
CS[C@H]1CCC[C@H](O)O1
C -0.415 1.105 1.549
C 0.197 -1.055 -0.238
H 1.289 0.418 2.692
H -0.276 1.557 -0.557
C 0.939 0.412 1.660
H 0.991 -0.427 -3.797
H 1.795 -1.513 1.123
H -0.073 -2.072 -0.517
S 1.404 -0.471 -1.472
C 0.376 -0.676 -2.936
H -0.352 2.155 1.836
H -0.484 -0.012 -2.896
C -0.935 1.018 0.128
H 0.175 -1.593 1.814
O -2.198 1.571 -0.032
H -1.143 0.618 2.205
H -2.805 1.075 0.524
C 0.824 -1.019 1.149
H 0.040 -1.707 -3.022
H 1.675 0.958 1.067
O -1.023 -0.343 -0.280